**Electron affinities of radicals, computed (isolated molecules, 298.15 K, from a machine-learned potential, ±0.02 eV)**

| radical | anion | electron affinity (eV) |
| --- | --- | --- |
| N#CC([O])(C#N)Cc1ccc(F)cc1 | N#CC([O-])(C#N)Cc1ccc(F)cc1 | 4.015 |
| N#CC([O])(CB(O)O)B(O)O | N#CC([O-])(CB(O)O)B(O)O | 3.282 |
| N#CC(O)(CB([O])O)B(O)O | N#CC(O)(CB([O-])O)B(O)O | 4.489 |
| N#CC(O)(CB(O)O)B([O])O | N#CC(O)(CB(O)O)B([O-])O | 4.629 |
| N#CC(O)(CB([O])O)OC(F)(F)F | N#CC(O)(CB([O-])O)OC(F)(F)F | 3.729 |
| N#CC([O])(CB(O)O)c1ccc(N)cc1 | N#CC([O-])(CB(O)O)c1ccc(N)cc1 | 3.723 |
| N#CC(O)(CB([O])O)c1ccc(N)cc1 | N#CC(O)(CB([O-])O)c1ccc(N)cc1 | 4.187 |
| N#CC(O)(CB(O)O)c1ccc([NH])cc1 | N#CC(O)(CB(O)O)c1ccc([NH-])cc1 | 2.441 |
| N#CC([O])(CBr)c1ccc(Cl)cc1 | N#CC([O-])(CBr)c1ccc(Cl)cc1 | 3.753 |
| N#CC([O])(CC(F)F)c1ccc(C(F)(F)F)cc1 | N#CC([O-])(CC(F)F)c1ccc(C(F)(F)F)cc1 | 3.871 |